Calculated heats of reaction (isolated molecules, 298.15 K, ±0.03 eV)

reaction	type	reaction enthalpy (eV)	ΔG (eV)
ClCCc1cccc(C2CC2)c1 + nitric acid (O[N+](=O)[O-]) ⇌ O=[N+]([O-])c1cc(CCCl)cc(C2CC2)c1 + water (O)	nitration of the aromatic ring with nitric acid	-1.366	-1.298
CS(=O)(=O)c1cc(-c2ccccc2)no1 + nitric acid (O[N+](=O)[O-]) ⇌ CS(=O)(=O)c1onc(-c2ccccc2)c1[N+](=O)[O-] + water (O)	nitration of the aromatic ring with nitric acid	-0.726	-0.650
OCC1CCCC(Cl)N1 ⇌ O=CC1CCCC(Cl)N1 + hydrogen ([H][H])	loss of hydrogen from the alcohol	0.817	0.437
N#CCSCC#N + hydrogen peroxide (OO) ⇌ N#CCS(=O)CC#N + water (O)	oxidation of the sulfur atom with hydrogen peroxide	-2.124	-2.080
O=[N+]([O-])c1ccc(C2C=N2)cc1 + hydrogen ([H][H]) ⇌ O=[N+]([O-])c1ccc(C2CN2)cc1	hydrogenation of the C=N bond	-1.500	-1.105
CSc1ccnc(Br)n1 + hydrogen peroxide (OO) ⇌ CS(=O)c1ccnc(Br)n1 + water (O)	oxidation of the sulfur atom with hydrogen peroxide	-1.990	-1.925
CC(=O)NC(O)(C#N)CC(=O)O + methylamine (CN) ⇌ CNC(=O)CC(O)(C#N)NC(C)=O + water (O)	condensation of the acid with methylamine	-0.451	-0.417
OCC(CO)C1CCC1 + chlorine (ClCl) ⇌ OCC(Cl)(CO)C1CCC1 + hydrogen chloride (Cl)	chlorination of a saturated carbon	-1.483	-1.453